Calculated positions (Å), a relaxed molecule. Atoms in the order of the SMILES, hydrogens last

C1: at (-1.47, 0.37, 1.70)
Si2: at (0.13, -0.25, 0.96)
C3: at (1.45, -0.34, 2.28)
C4: at (-0.13, -1.93, 0.19)
C5: at (0.73, 0.94, -0.38)
C6: at (-0.23, 1.11, -1.50)
O7: at (-1.22, 2.02, -1.22)
C8: at (-0.19, 0.43, -2.65)
O9: at (0.76, -0.56, -2.85)
H10: at (-1.34, 1.35, 2.16)
H11: at (-1.84, -0.32, 2.46)
H12: at (-2.24, 0.47, 0.93)
H13: at (2.39, -0.69, 1.86)
H14: at (1.62, 0.64, 2.73)
H15: at (1.16, -1.03, 3.07)
H16: at (-0.49, -2.65, 0.92)
H17: at (-0.86, -1.88, -0.62)
H18: at (0.80, -2.31, -0.24)
H19: at (1.67, 0.55, -0.77)
H20: at (0.92, 1.92, 0.07)
H21: at (-1.82, 2.06, -1.96)
H22: at (-0.94, 0.56, -3.42)
H23: at (1.13, -0.44, -3.73)

Bonds of each atom but hydrogen, with their lengths:
C1: Si2 1.87, H10 1.09, H11 1.09, H12 1.09
Si2: C1 1.87, C3 1.87, C4 1.87, C5 1.89
C3: Si2 1.87, H13 1.09, H14 1.09, H15 1.09
C4: Si2 1.87, H16 1.09, H17 1.09, H18 1.09
C5: Si2 1.89, C6 1.48, H19 1.09, H20 1.09
C6: C5 1.48, O7 1.37, C8 1.34
O7: C6 1.37, H21 0.95
C8: C6 1.34, O9 1.39, H22 1.08
O9: C8 1.39, H23 0.96

Double bond: C6=C8

SMILES: C[Si](C)(C)C/C(O)=C\O